Conformers (computed, gas phase, atoms numbered as in the SMILES, hydrogens last, ±0.4 kJ/mol):

NS(=O)(=O)[C@@H]1CC[C@H](NC[C@@H]2CCCN2)CN1

conformer: shape, energy above the lowest (kJ/mol)
1: H18-N1-S2-O3 154°; N1-S2-C5-C6 -170°; C7-C8-N9-C10 64°; C8-N9-C10-C11 175°; N9-C10-C11-C12 178°; S2 on C5 equatorial; N9 on C8 axial, 0.00
2: H18-N1-S2-O3 -103°; N1-S2-C5-C6 -171°; C7-C8-N9-C10 65°; C8-N9-C10-C11 175°; N9-C10-C11-C12 -62°; S2 on C5 axial; N9 on C8 equatorial, 14.61
3: H18-N1-S2-O3 -100°; N1-S2-C5-C6 -171°; C7-C8-N9-C10 171°; C8-N9-C10-C11 -51°; N9-C10-C11-C12 -158°; S2 on C5 axial; N9 on C8 equatorial, 16.45
4: H18-N1-S2-O3 -7°; N1-S2-C5-C6 56°; C7-C8-N9-C10 -84°; C8-N9-C10-C11 164°; N9-C10-C11-C12 61°; S2 on C5 equatorial; N9 on C8 axial, 21.09
5: H18-N1-S2-O3 127°; N1-S2-C5-C6 -66°; C7-C8-N9-C10 82°; C8-N9-C10-C11 178°; N9-C10-C11-C12 59°, 21.69

NCC[P@@H]c1ccc(F)cc1

1: H12-N1-C2-C3 178°; N1-C2-C3-P4 -60°; C2-C3-P4-C5 -45°; C3-P4-C5-C6 86°, 0.00
2: H12-N1-C2-C3 -58°; N1-C2-C3-P4 -64°; C2-C3-P4-C5 -48°; C3-P4-C5-C6 -80°, 2.77
3: H12-N1-C2-C3 -56°; N1-C2-C3-P4 65°; C2-C3-P4-C5 78°; C3-P4-C5-C6 71°, 2.82
4: H12-N1-C2-C3 170°; N1-C2-C3-P4 66°; C2-C3-P4-C5 -179°; C3-P4-C5-C6 73°, 4.83
5: H12-N1-C2-C3 64°; N1-C2-C3-P4 -78°; C2-C3-P4-C5 79°; C3-P4-C5-C6 -123°, 5.61

C=C[C@@H](N/C=C/P(C)C)NC(C)=O

1: C1-C2-C3-N4 -145°; C2-C3-N4-C5 63°; C3-N4-C5-C6 147°; C5-C6-P7-C8 134°; C2-C3-N10-C11 172°, 0.00
2: C1-C2-C3-N4 -155°; C2-C3-N4-C5 67°; C3-N4-C5-C6 -16°; C5-C6-P7-C8 128°; C2-C3-N10-C11 167°, 0.84
3: C1-C2-C3-N4 117°; C2-C3-N4-C5 64°; C3-N4-C5-C6 147°; C5-C6-P7-C8 134°; C2-C3-N10-C11 172°, 7.46
4: C1-C2-C3-N4 11°; C2-C3-N4-C5 76°; C3-N4-C5-C6 -18°; C5-C6-P7-C8 129°; C2-C3-N10-C11 87°, 8.51

C=C[C@@H](N/C=C\P(C)C)NC(C)=O

1: C1-C2-C3-N4 -143°; C2-C3-N4-C5 63°; C3-N4-C5-C6 147°; C5-C6-P7-C8 125°; C2-C3-N10-C11 166°, 0.00
2: C1-C2-C3-N4 -143°; C2-C3-N4-C5 62°; C3-N4-C5-C6 146°; C5-C6-P7-C8 -135°; C2-C3-N10-C11 165°, 0.37
3: C1-C2-C3-N4 133°; C2-C3-N4-C5 -164°; C3-N4-C5-C6 153°; C5-C6-P7-C8 -137°; C2-C3-N10-C11 88°, 5.04
4: C1-C2-C3-N4 133°; C2-C3-N4-C5 -53°; C3-N4-C5-C6 -147°; C5-C6-P7-C8 -122°; C2-C3-N10-C11 90°, 7.18
5: C1-C2-C3-N4 113°; C2-C3-N4-C5 -76°; C3-N4-C5-C6 152°; C5-C6-P7-C8 -135°; C2-C3-N10-C11 -69°, 10.17

N/C=C/C=C/N

1: H7-N1-C2-C3 -145°; C2-C3-C4-C5 -180°; C4-C5-N6-H13 145°, 0.00
2: H7-N1-C2-C3 152°; C2-C3-C4-C5 38°; C4-C5-N6-H13 -15°, 10.47

N/C=C\C=C/N

1: H7-N1-C2-C3 150°; C2-C3-C4-C5 45°; C4-C5-N6-H13 150°, 0.00
2: H7-N1-C2-C3 29°; C2-C3-C4-C5 46°; C4-C5-N6-H13 -28°, 0.05
3: H7-N1-C2-C3 153°; C2-C3-C4-C5 -180°; C4-C5-N6-H13 -22°, 6.85
4: H7-N1-C2-C3 15°; C2-C3-C4-C5 -55°; C4-C5-N6-H13 14°, 11.68